Computed proton affinities of COC(=O)c1csc(CN)n1 (isolated molecules, 298.15 K, ±0.5 kcal/mol)

{"ion_formed": "COC(=O)c1csc(CN)[nH+]1", "atom": "N", "proton_affinity_kcal_per_mol": 227.1}
{"ion_formed": "COC(=O)c1csc(C[NH3+])n1", "atom": "N", "proton_affinity_kcal_per_mol": 220.6}
{"ion_formed": "COC(=[OH+])c1csc(CN)n1", "atom": "O", "proton_affinity_kcal_per_mol": 210.2}
{"ion_formed": "C[OH+]C(=O)c1csc(CN)n1", "atom": "O", "proton_affinity_kcal_per_mol": 193.3}